# Reaction enthalpies from bond strengths, calculated (isolated molecules, 298.15 K, bond dissociation enthalpies in kJ/mol, ±2 kJ/mol)

C=C=CCOC(C)=O + methane, C → ethyl acetate, CCOC(C)=O + allene, C=C=C: ΔH 11.0 kJ/mol
  broken: C-C in C=C=CCOC(C)=O 329.4, C-H in methane, C 438.0
  formed: C-C in ethyl acetate, CCOC(C)=O 377.3, C-H in allene, C=C=C 379.1

C=C=CCOC(F)(F)F + methane, C → COC(F)(F)F + C=C=CC: ΔH 14.7 kJ/mol
  broken: O-C in C=C=CCOC(F)(F)F 355.8, C-H in methane, C 438.0
  formed: O-C in COC(F)(F)F 406.9, C-H in C=C=CC 372.2